Bond lengths and angles (calculated, gas phase, atoms numbered as in the SMILES, hydrogens last)

O=CCO[C@]1(C(F)(F)F)CCCC[C@H]2[C@@H]1CCC[C@H]2[N+](=O)[O-]:

bond: length (Å)
O1=C2: 1.204
C2-C3: 1.511
C3-O4: 1.416
O4-C5: 1.418
C5-C6: 1.543
C6-F7: 1.335
C6-F8: 1.339
C6-F9: 1.340
C5-C10: 1.539
C10-C11: 1.531
C11-C12: 1.522
C12-C13: 1.523
C13-C14: 1.535
C14-C15: 1.538
C15-C16: 1.534
C16-C17: 1.524
C17-C18: 1.525
C18-C19: 1.511
C19-N20: 1.509
N20=O21: 1.223
N20-O22: 1.220
C15-C5: 1.562
C19-C14: 1.533
C2-H23: 1.104
C3-H24: 1.091
C3-H25: 1.091
C10-H26: 1.090
C10-H27: 1.090
C11-H28: 1.091
C11-H29: 1.091
C12-H30: 1.093
C12-H31: 1.091
C13-H32: 1.092
C13-H33: 1.092
C14-H34: 1.091
C15-H35: 1.094
C16-H36: 1.087
C16-H37: 1.090
C17-H38: 1.094
C17-H39: 1.090
C18-H40: 1.091
C18-H41: 1.088
C19-H42: 1.092

angle: value (degrees)
O1-C2-C3: 122.6
C2-C3-O4: 106.8
C3-O4-C5: 119.7
O4-C5-C6: 109.1
O4-C5-C10: 111.9
O4-C5-C15: 106.4
C6-C5-C10: 107.3
C6-C5-C15: 106.5
C10-C5-C15: 115.4
C5-C6-F7: 112.1
C5-C6-F8: 110.7
C5-C6-F9: 112.6
F7-C6-F8: 107.6
F7-C6-F9: 106.8

O=CCO[C@]1(CN[C@H]2CCCOC2)O[C@H](CC(F)F)CS1:

bond: length (Å)
O1=C2: 1.202
C2-C3: 1.509
C3-O4: 1.402
O4-C5: 1.380
C5-C6: 1.528
C6-N7: 1.451
N7-C8: 1.457
C8-C9: 1.519
C9-C10: 1.526
C10-C11: 1.518
C11-O12: 1.420
O12-C13: 1.416
C5-O14: 1.407
O14-C15: 1.420
C15-C16: 1.513
C16-C17: 1.508
C17-F18: 1.365
C17-F19: 1.360
C15-C20: 1.520
C20-S21: 1.804
S21-C5: 1.871
C13-C8: 1.526
C2-H22: 1.108
C3-H23: 1.095
C3-H24: 1.093
C6-H25: 1.090
C6-H26: 1.098
N7-H27: 1.012
C8-H28: 1.089
C9-H29: 1.089
C9-H30: 1.097
C10-H31: 1.091
C10-H32: 1.092
C11-H33: 1.088
C11-H34: 1.098
C13-H35: 1.089
C13-H36: 1.101
C15-H37: 1.095
C16-H38: 1.090
C16-H39: 1.091
C17-H40: 1.088
C20-H41: 1.090
C20-H42: 1.087

angle: value (degrees)
O1-C2-C3: 125.8
C2-C3-O4: 114.2
C3-O4-C5: 116.0
O4-C5-C6: 108.0
O4-C5-O14: 109.2
O4-C5-S21: 112.9
C6-C5-O14: 113.2
C6-C5-S21: 108.4
O14-C5-S21: 105.2
C5-C6-N7: 113.3
C6-N7-C8: 117.1
N7-C8-C9: 110.0
N7-C8-C13: 114.1
C9-C8-C13: 108.8

O=CCO[C@]1(CN[C@@H]2CCCOC2)O[C@@H](CC(F)F)CS1:

bond: length (Å)
O1=C2: 1.206
C2-C3: 1.502
C3-O4: 1.413
O4-C5: 1.408
C5-C6: 1.527
C6-N7: 1.454
N7-C8: 1.458
C8-C9: 1.528
C9-C10: 1.524
C10-C11: 1.518
C11-O12: 1.417
O12-C13: 1.412
C5-O14: 1.393
O14-C15: 1.430
C15-C16: 1.512
C16-C17: 1.508
C17-F18: 1.359
C17-F19: 1.364
C15-C20: 1.519
C20-S21: 1.809
S21-C5: 1.843
C13-C8: 1.523
C2-H22: 1.106
C3-H23: 1.094
C3-H24: 1.094
C6-H25: 1.090
C6-H26: 1.097
N7-H27: 1.014
C8-H28: 1.102
C9-H29: 1.090
C9-H30: 1.093
C10-H31: 1.091
C10-H32: 1.090
C11-H33: 1.088
C11-H34: 1.099
C13-H35: 1.098
C13-H36: 1.090
C15-H37: 1.091
C16-H38: 1.091
C16-H39: 1.091
C17-H40: 1.088
C20-H41: 1.088
C20-H42: 1.089

angle: value (degrees)
O1-C2-C3: 126.4
C2-C3-O4: 114.7
C3-O4-C5: 117.2
O4-C5-C6: 114.6
O4-C5-O14: 112.6
O4-C5-S21: 104.5
C6-C5-O14: 107.4
C6-C5-S21: 110.4
O14-C5-S21: 107.2
C5-C6-N7: 111.5
C6-N7-C8: 113.8
N7-C8-C9: 111.3
N7-C8-C13: 109.1
C9-C8-C13: 108.7

O=CCO[C@]1(S)CCC[C@](O[C@@H]2OCCCS2)([N+](=O)[O-])CS1:

bond: length (Å)
O1=C2: 1.205
C2-C3: 1.515
C3-O4: 1.417
O4-C5: 1.407
C5-S6: 1.833
C5-C7: 1.525
C7-C8: 1.527
C8-C9: 1.532
C9-C10: 1.524
C10-O11: 1.389
O11-C12: 1.429
C12-O13: 1.374
O13-C14: 1.432
C14-C15: 1.515
C15-C16: 1.519
C16-S17: 1.812
C10-N18: 1.554
N18=O19: 1.218
N18-O20: 1.219
C10-C21: 1.524
C21-S22: 1.799
S22-C5: 1.836
S17-C12: 1.818
C2-H23: 1.103
C3-H24: 1.090
C3-H25: 1.091
S6-H26: 1.339
C7-H27: 1.091
C7-H28: 1.093
C8-H29: 1.090
C8-H30: 1.092
C9-H31: 1.089
C9-H32: 1.090
C12-H33: 1.089
C14-H34: 1.092
C14-H35: 1.086
C15-H36: 1.092
C15-H37: 1.090
C16-H38: 1.089
C16-H39: 1.088
C21-H40: 1.089
C21-H41: 1.088

angle: value (degrees)
O1-C2-C3: 122.4
C2-C3-O4: 112.2
C3-O4-C5: 117.0
O4-C5-S6: 113.0
O4-C5-C7: 104.7
O4-C5-S22: 104.9
S6-C5-C7: 107.1
S6-C5-S22: 113.6
C7-C5-S22: 113.3
C5-C7-C8: 117.5
C7-C8-C9: 115.0
C8-C9-C10: 113.5
C9-C10-O11: 106.0
C9-C10-N18: 104.1

O=CCO[C@H]1CCSC[C@H]1NOC=O:

bond: length (Å)
O1=C2: 1.203
C2-C3: 1.504
C3-O4: 1.395
O4-C5: 1.423
C5-C6: 1.528
C6-C7: 1.521
C7-S8: 1.807
S8-C9: 1.807
C9-C10: 1.520
C10-N11: 1.469
N11-O12: 1.444
O12-C13: 1.336
C13=O14: 1.204
C10-C5: 1.530
C2-H15: 1.105
C3-H16: 1.099
C3-H17: 1.099
C5-H18: 1.098
C6-H19: 1.093
C6-H20: 1.092
C7-H21: 1.090
C7-H22: 1.089
C9-H23: 1.088
C9-H24: 1.088
C10-H25: 1.094
N11-H26: 1.021
C13-H27: 1.090

angle: value (degrees)
O1-C2-C3: 124.9
C2-C3-O4: 110.6
C3-O4-C5: 113.7
O4-C5-C6: 110.9
O4-C5-C10: 108.0
C6-C5-C10: 111.8
C5-C6-C7: 112.0
C6-C7-S8: 112.2
C7-S8-C9: 97.7
S8-C9-C10: 111.1
C9-C10-N11: 110.5
C9-C10-C5: 112.2
N11-C10-C5: 115.6
C10-N11-O12: 109.6

O=CCO[C@H]1CCSC[C@@H]1NOC=O:

bond: length (Å)
O1=C2: 1.209
C2-C3: 1.513
C3-O4: 1.419
O4-C5: 1.429
C5-C6: 1.523
C6-C7: 1.521
C7-S8: 1.804
S8-C9: 1.802
C9-C10: 1.523
C10-N11: 1.462
N11-O12: 1.453
O12-C13: 1.335
C13=O14: 1.201
C10-C5: 1.526
C2-H15: 1.101
C3-H16: 1.091
C3-H17: 1.089
C5-H18: 1.096
C6-H19: 1.093
C6-H20: 1.091
C7-H21: 1.092
C7-H22: 1.089
C9-H23: 1.090
C9-H24: 1.088
C10-H25: 1.093
N11-H26: 1.021
C13-H27: 1.092

angle: value (degrees)
O1-C2-C3: 123.2
C2-C3-O4: 107.9
C3-O4-C5: 113.5
O4-C5-C6: 109.9
O4-C5-C10: 106.2
C6-C5-C10: 112.4
C5-C6-C7: 112.5
C6-C7-S8: 111.7
C7-S8-C9: 96.9
S8-C9-C10: 112.7
C9-C10-N11: 109.3
C9-C10-C5: 112.2
N11-C10-C5: 114.0
C10-N11-O12: 106.5